## Enthalpies of isomers (computed, gas phase, 298.15 K)

### C6H10ClNO2S (±0.5 kcal/mol)

| isomer | relative enthalpy (kcal/mol) |
| --- | --- |
| CC(=O)NCC(=S)OCCCl | 0.0 |
| CS(=O)(=O)[C@@H](Cl)CCCC#N | 12.4 |
| O=[N+]([O-])[C@@H]1CCCCS[C@H]1Cl | 61.1 |

### C15H21F3OS2 (±0.3 kcal/mol)

| isomer | relative enthalpy (kcal/mol) |
| --- | --- |
| FC(F)(F)O[C@@H]1CCCCCS[C@@H]1C#C[C@@H]1CCCSC1 | 0.0 |
| FC(F)(F)O[C@@H]1CCCCCS[C@H]1C#C[C@@H]1CCCSC1 | 1.3 |
| FC(F)(F)O[C@@H]1CCCCCS[C@@H]1C#C[C@H]1CCCSC1 | 1.7 |

### C14H18O (±0.2 kcal/mol)

| isomer | relative enthalpy (kcal/mol) |
| --- | --- |
| C1=C[C@@H](C2CCC2)[C@@H](c2ccco2)CC1 | 0.0 |
| C1=C[C@@H](C2CCC2)[C@H](c2ccco2)CC1 | 0.2 |

### C7H12O3 (±0.5 kcal/mol)

| isomer | relative enthalpy (kcal/mol) |
| --- | --- |
| CC(C)[C@@H]1C[C@H](O)C(=O)O1 | 0.0 |
| CC[C@@H]1C[C@@H](OC)OC1=O | 5.2 |
| C=CCC(O)(O)C[C@@H]1CO1 | 43.7 |
| COCCC(=O)C[C@@H]1CO1 | 53.2 |
| CC#CCC(O)(OC)OC | 55.9 |
| OCCCO/C=C\[C@@H]1CO1 | 65.4 |

### C8H13NO2 (±0.2 kcal/mol)

| isomer | relative enthalpy (kcal/mol) |
| --- | --- |
| C=C/C=N/OC(=O)CC(C)C | 0.0 |
| C=C/C=N\OC(=O)CC(C)C | 0.9 |

### C13H17NO (±0.2 kcal/mol)

| isomer | relative enthalpy (kcal/mol) |
| --- | --- |
| NCC/C=C/C(=O)CCc1ccccc1 | 0.0 |
| NCC/C=C\C(=O)CCc1ccccc1 | 1.3 |

### C10H14O2S2 (±0.6 kcal/mol)

| isomer | relative enthalpy (kcal/mol) |
| --- | --- |
| CS(=O)(=O)CSCCc1ccccc1 | 0.0 |
| CSCCc1cccc(S(C)(=O)=O)c1 | 1.7 |
| OCCCSSCOc1ccccc1 | 5.8 |
| COCSSCc1ccc(OC)cc1 | 14.6 |
| COCCSSCOc1ccccc1 | 16.4 |

### C5H7NO (±0.3 kcal/mol)

| isomer | relative enthalpy (kcal/mol) |
| --- | --- |
| N#C/C=C\CCO | 0.0 |
| NCC=C=CC=O | 23.9 |
| C#CCC(=N)OC | 26.3 |
| C#CC[C@@H](N)C=O | 26.9 |
| CC#C/C(C)=N\O | 47.9 |
| CC#C[C@@H](C)N=O | 67.2 |